# Calculated enthalpies of isomers (gas phase, 298.15 K)

## C7H7FO2 (±0.2 kcal/mol)

isomer	ΔH relative to the lowest isomer listed (kcal/mol)
CC#C/C=C\C(=O)OCF	2.2
CC#C/C=C/C(=O)OCF	0.0

## C15H13ClOS (±0.8 kcal/mol)

isomer	ΔH relative to the lowest isomer listed (kcal/mol)
O=C(Cc1ccc(Cl)cc1)SCc1ccccc1	0.0
C=CO[C@H](/C=C/c1cccs1)c1ccc(Cl)cc1	42.3
S=C(Cc1ccc(Cl)cc1)OCc1ccccc1	13.2

## C14H27N3O3 (±0.3 kcal/mol)

isomer	ΔH relative to the lowest isomer listed (kcal/mol)
CCO[C@H]1CC[C@H]1NC[C@@H]1NC[C@H](N(C)C)[C@H]1C(=O)O	0.0
CCO[C@H]1CC[C@@H]1NC[C@H]1NC[C@@H](N(C)C)[C@@H]1C(=O)O	2.6
CCO[C@H]1CC[C@H]1NC[C@H]1NC[C@@H](N(C)C)[C@H]1C(=O)O	4.9
CCO[C@H]1CC[C@H]1NC[C@H]1NC[C@H](N(C)C)[C@@H]1C(=O)O	5.2